**Conformers of O=C(O)COC(=O)C[N+](=O)[O-], calculated (gas phase, atoms numbered as in the SMILES, hydrogens last, machine-learned potential, ±0.1 kcal/mol)**

conformer: shape | energy above the lowest (kcal/mol)
- 1: O1-C2-O3-H12 0°; O1-C2-C4-O5 -1°; C2-C4-O5-C6 -74°; C4-O5-C6-O7 -8°; O5-C6-C8-N9 163° | 0.00
- 2: O1-C2-O3-H12 0°; O1-C2-C4-O5 -2°; C2-C4-O5-C6 -73°; C4-O5-C6-O7 -5°; O5-C6-C8-N9 33° | 0.07
- 3: O1-C2-O3-H12 -1°; O1-C2-C4-O5 2°; C2-C4-O5-C6 74°; C4-O5-C6-O7 3°; O5-C6-C8-N9 -42° | 0.08
- 4: O1-C2-O3-H12 -3°; O1-C2-C4-O5 169°; C2-C4-O5-C6 -69°; C4-O5-C6-O7 -3°; O5-C6-C8-N9 177° | 1.13
- 5: O1-C2-O3-H12 0°; O1-C2-C4-O5 0°; C2-C4-O5-C6 -179°; C4-O5-C6-O7 0°; O5-C6-C8-N9 -180° | 1.97